## Bond dissociation enthalpy by substituent, calculated (gas phase, 298.15 K, ±1.8 kJ/mol)

substituent: molecule, product, bond dissociation enthalpy (kJ/mol)
- H: CC(N)C(N)=O, C[CH]C(N)=O + [NH2], 343.9
- methyl: CCC(N)C(N)=O, CC[CH]C(N)=O + [NH2], 345.2
- dimethylamino: CN(C)CC(N)C(N)=O, CN(C)C[CH]C(N)=O + [NH2], 346.7
- bromo: NC(=O)C(N)CBr, NC(=O)[CH]CBr + [NH2], 346.9
- cyanomethyl: N#CCCC(N)C(N)=O, N#CCC[CH]C(N)=O + [NH2], 347.1
- 4-cyanophenyl: N#Cc1ccc(CC(N)C(N)=O)cc1, N#Cc1ccc(C[CH]C(N)=O)cc1 + [NH2], 349.9
- aminomethyl: NCCC(N)C(N)=O, NCC[CH]C(N)=O + [NH2], 350.0